Bond strengths (calculated, isolated molecules, 298.15 K, some bonds left out, ±2 kJ/mol)

**CS(=O)(=O)C1CCC(C(=O)O)C1**

{"bond": "C-S", "radicals_formed": "C[S](=O)=O + O=C(O)C1C[CH]CC1", "bond_dissociation_enthalpy_kj_per_mol": 298.2}
{"bond": "C-S", "radicals_formed": "[CH3] + O=C(O)C1CCC([S](=O)=O)C1", "bond_dissociation_enthalpy_kj_per_mol": 300.6}
{"bond": "C-H", "radicals_formed": "CS(=O)(=O)C1CC[C](C(=O)O)C1 + [H]", "bond_dissociation_enthalpy_kj_per_mol": 379.2}
{"bond": "C-C", "radicals_formed": "CS(=O)(=O)C1C[CH]CC1 + O=[C]O", "bond_dissociation_enthalpy_kj_per_mol": 382.5}
{"bond": "C-H", "radicals_formed": "CS(=O)(=O)[C]1CCC(C(=O)O)C1 + [H]", "bond_dissociation_enthalpy_kj_per_mol": 403.1}
{"bond": "C-H", "radicals_formed": "CS(=O)(=O)C1[CH]CC(C(=O)O)C1 + [H]", "bond_dissociation_enthalpy_kj_per_mol": 406.6}
{"bond": "C-H", "radicals_formed": "CS(=O)(=O)C1[CH]C(C(=O)O)CC1 + [H]", "bond_dissociation_enthalpy_kj_per_mol": 409.2}
{"bond": "C-H", "radicals_formed": "CS(=O)(=O)C1C[CH]C(C(=O)O)C1 + [H]", "bond_dissociation_enthalpy_kj_per_mol": 409.3}
{"bond": "C-H", "radicals_formed": "[CH2]S(=O)(=O)C1CCC(C(=O)O)C1 + [H]", "bond_dissociation_enthalpy_kj_per_mol": 437.0}
{"bond": "C-O", "radicals_formed": "CS(=O)(=O)C1CCC([C]=O)C1 + [OH]", "bond_dissociation_enthalpy_kj_per_mol": 458.9}
{"bond": "O-H", "radicals_formed": "CS(=O)(=O)C1CCC(C([O])=O)C1 + [H]", "bond_dissociation_enthalpy_kj_per_mol": 460.8}

**Cc1ccc(COCC2CC2)cc1**

{"bond": "C-O", "radicals_formed": "[CH2]c1ccc(C)cc1 + [O]CC1CC1", "bond_dissociation_enthalpy_kj_per_mol": 303.8}
{"bond": "C-O", "radicals_formed": "Cc1ccc(C[O])cc1 + [CH2]C1CC1", "bond_dissociation_enthalpy_kj_per_mol": 349.3}
{"bond": "C-H", "radicals_formed": "Cc1ccc([CH]OCC2CC2)cc1 + [H]", "bond_dissociation_enthalpy_kj_per_mol": 350.1}
{"bond": "C-H", "radicals_formed": "[CH2]c1ccc(COCC2CC2)cc1 + [H]", "bond_dissociation_enthalpy_kj_per_mol": 375.1}
{"bond": "C-H", "radicals_formed": "Cc1ccc(CO[CH]C2CC2)cc1 + [H]", "bond_dissociation_enthalpy_kj_per_mol": 392.9}
{"bond": "C-C", "radicals_formed": "[CH2]OCc1ccc(C)cc1 + [CH]1CC1", "bond_dissociation_enthalpy_kj_per_mol": 402.6}
{"bond": "C-C", "radicals_formed": "Cc1cc[c]cc1 + [CH2]OCC1CC1", "bond_dissociation_enthalpy_kj_per_mol": 416.7}
{"bond": "C-C", "radicals_formed": "[CH3] + [c]1ccc(COCC2CC2)cc1", "bond_dissociation_enthalpy_kj_per_mol": 432.2}
{"bond": "C-H", "radicals_formed": "Cc1ccc(COC[C]2CC2)cc1 + [H]", "bond_dissociation_enthalpy_kj_per_mol": 450.4}
{"bond": "C-H", "radicals_formed": "Cc1ccc(COCC2[CH]C2)cc1 + [H]", "bond_dissociation_enthalpy_kj_per_mol": 455.7}
{"bond": "C-H", "radicals_formed": "Cc1[c]cc(COCC2CC2)cc1 + [H]", "bond_dissociation_enthalpy_kj_per_mol": 470.0}
{"bond": "C-H", "radicals_formed": "Cc1c[c]c(COCC2CC2)cc1 + [H]", "bond_dissociation_enthalpy_kj_per_mol": 470.5}

**C=CC(OCC=CO)S(C)(=O)=O**

{"bond": "C-S", "radicals_formed": "C=C[CH]OCC=CO + C[S](=O)=O", "bond_dissociation_enthalpy_kj_per_mol": 234.6}
{"bond": "C-O", "radicals_formed": "C=C[CH]S(C)(=O)=O + [O]CC=CO", "bond_dissociation_enthalpy_kj_per_mol": 309.5}
{"bond": "C-H", "radicals_formed": "C=C[C](OCC=CO)S(C)(=O)=O + [H]", "bond_dissociation_enthalpy_kj_per_mol": 353.9}
{"bond": "C-H", "radicals_formed": "C=CC(O[CH]C=CO)S(C)(=O)=O + [H]", "bond_dissociation_enthalpy_kj_per_mol": 363.5}
{"bond": "O-H", "radicals_formed": "C=CC(OCC=C[O])S(C)(=O)=O + [H]", "bond_dissociation_enthalpy_kj_per_mol": 374.9}
{"bond": "C-C", "radicals_formed": "[CH]=C + CS(=O)(=O)[CH]OCC=CO", "bond_dissociation_enthalpy_kj_per_mol": 426.4}
{"bond": "C-C", "radicals_formed": "[CH2]OC(C=C)S(C)(=O)=O + [CH]=CO", "bond_dissociation_enthalpy_kj_per_mol": 439.8}
{"bond": "C-H", "radicals_formed": "[CH2]S(=O)(=O)C(C=C)OCC=CO + [H]", "bond_dissociation_enthalpy_kj_per_mol": 440.1}
{"bond": "C-H", "radicals_formed": "C=CC(OCC=[C]O)S(C)(=O)=O + [H]", "bond_dissociation_enthalpy_kj_per_mol": 460.1}
{"bond": "C-H", "radicals_formed": "C=[C]C(OCC=CO)S(C)(=O)=O + [H]", "bond_dissociation_enthalpy_kj_per_mol": 463.1}
{"bond": "C-H", "radicals_formed": "[CH]=CC(OCC=CO)S(C)(=O)=O + [H]", "bond_dissociation_enthalpy_kj_per_mol": 470.4}
{"bond": "C-H", "radicals_formed": "C=CC(OC[C]=CO)S(C)(=O)=O + [H]", "bond_dissociation_enthalpy_kj_per_mol": 473.7}
{"bond": "C-O", "radicals_formed": "[CH]=CCOC(C=C)S(C)(=O)=O + [OH]", "bond_dissociation_enthalpy_kj_per_mol": 476.1}

**C[Si](C)(C)CSC(=O)CC#N**

{"bond": "C-C", "radicals_formed": "C[Si](C)(C)CS[C]=O + [CH2]C#N", "bond_dissociation_enthalpy_kj_per_mol": 304.2}
{"bond": "C-S", "radicals_formed": "C[Si](C)(C)C[S] + N#CC[C]=O", "bond_dissociation_enthalpy_kj_per_mol": 311.8}
{"bond": "C-S", "radicals_formed": "[CH2][Si](C)(C)C + N#CCC(=O)[S]", "bond_dissociation_enthalpy_kj_per_mol": 324.3}
{"bond": "C-Si", "radicals_formed": "C[Si](C)C + [CH2]SC(=O)CC#N", "bond_dissociation_enthalpy_kj_per_mol": 368.8}
{"bond": "C-H", "radicals_formed": "C[Si](C)(C)CSC(=O)[CH]C#N + [H]", "bond_dissociation_enthalpy_kj_per_mol": 375.8}
{"bond": "C-H", "radicals_formed": "C[Si](C)(C)[CH]SC(=O)CC#N + [H]", "bond_dissociation_enthalpy_kj_per_mol": 387.4}
{"bond": "C-Si", "radicals_formed": "[CH3] + C[Si](C)CSC(=O)CC#N", "bond_dissociation_enthalpy_kj_per_mol": 389.7}
{"bond": "C-H", "radicals_formed": "[CH2][Si](C)(C)CSC(=O)CC#N + [H]", "bond_dissociation_enthalpy_kj_per_mol": 423.6}
{"bond": "C-C", "radicals_formed": "[CH2]C(=O)SC[Si](C)(C)C + [C]#N", "bond_dissociation_enthalpy_kj_per_mol": 467.0}

**COCNC(=O)NC[N+](=O)[O-]**

{"bond": "C-N", "radicals_formed": "[CH2]NC(=O)NCOC + O=[N+][O-]", "bond_dissociation_enthalpy_kj_per_mol": 241.8}
{"bond": "C-O", "radicals_formed": "C[O] + [CH2]NC(=O)NC[N+](=O)[O-]", "bond_dissociation_enthalpy_kj_per_mol": 357.2}
{"bond": "C-O", "radicals_formed": "[CH3] + [O]CNC(=O)NC[N+](=O)[O-]", "bond_dissociation_enthalpy_kj_per_mol": 360.4}
{"bond": "C-H", "radicals_formed": "COCNC(=O)N[CH][N+](=O)[O-] + [H]", "bond_dissociation_enthalpy_kj_per_mol": 372.9}
{"bond": "C-N", "radicals_formed": "COCNC([NH])=O + [CH2][N+](=O)[O-]", "bond_dissociation_enthalpy_kj_per_mol": 397.9}
{"bond": "C-N", "radicals_formed": "[CH2]OC + [NH]C(=O)NC[N+](=O)[O-]", "bond_dissociation_enthalpy_kj_per_mol": 399.1}
{"bond": "C-N", "radicals_formed": "COCN[C]=O + [NH]C[N+](=O)[O-]", "bond_dissociation_enthalpy_kj_per_mol": 402.9}
{"bond": "C-H", "radicals_formed": "CO[CH]NC(=O)NC[N+](=O)[O-] + [H]", "bond_dissociation_enthalpy_kj_per_mol": 405.8}
{"bond": "C-H", "radicals_formed": "[CH2]OCNC(=O)NC[N+](=O)[O-] + [H]", "bond_dissociation_enthalpy_kj_per_mol": 411.9}
{"bond": "C-N", "radicals_formed": "COC[NH] + O=[C]NC[N+](=O)[O-]", "bond_dissociation_enthalpy_kj_per_mol": 419.8}
{"bond": "N-H", "radicals_formed": "COC[N]C(=O)NC[N+](=O)[O-] + [H]", "bond_dissociation_enthalpy_kj_per_mol": 449.4}
{"bond": "N-H", "radicals_formed": "COCNC(=O)[N]C[N+](=O)[O-] + [H]", "bond_dissociation_enthalpy_kj_per_mol": 462.0}

**CN(CC#N)C(=O)Cc1ccccc1**

{"bond": "C-C", "radicals_formed": "CN([C]=O)CC#N + [CH2]c1ccccc1", "bond_dissociation_enthalpy_kj_per_mol": 314.5}
{"bond": "C-N", "radicals_formed": "C[N]C(=O)Cc1ccccc1 + [CH2]C#N", "bond_dissociation_enthalpy_kj_per_mol": 334.8}
{"bond": "C-H", "radicals_formed": "CN([CH]C#N)C(=O)Cc1ccccc1 + [H]", "bond_dissociation_enthalpy_kj_per_mol": 353.7}
{"bond": "C-H", "radicals_formed": "CN(CC#N)C(=O)[CH]c1ccccc1 + [H]", "bond_dissociation_enthalpy_kj_per_mol": 363.0}
{"bond": "C-N", "radicals_formed": "[CH3] + N#CC[N]C(=O)Cc1ccccc1", "bond_dissociation_enthalpy_kj_per_mol": 379.6}
{"bond": "C-N", "radicals_formed": "C[N]CC#N + O=[C]Cc1ccccc1", "bond_dissociation_enthalpy_kj_per_mol": 385.3}
{"bond": "C-H", "radicals_formed": "[CH2]N(CC#N)C(=O)Cc1ccccc1 + [H]", "bond_dissociation_enthalpy_kj_per_mol": 395.0}
{"bond": "C-C", "radicals_formed": "[CH2]C(=O)N(C)CC#N + [c]1ccccc1", "bond_dissociation_enthalpy_kj_per_mol": 418.9}
{"bond": "C-C", "radicals_formed": "[CH2]N(C)C(=O)Cc1ccccc1 + [C]#N", "bond_dissociation_enthalpy_kj_per_mol": 460.8}
{"bond": "C-H", "radicals_formed": "CN(CC#N)C(=O)Cc1[c]cccc1 + [H]", "bond_dissociation_enthalpy_kj_per_mol": 470.7}
{"bond": "C-H", "radicals_formed": "CN(CC#N)C(=O)Cc1c[c]ccc1 + [H]", "bond_dissociation_enthalpy_kj_per_mol": 471.3}
{"bond": "C-H", "radicals_formed": "CN(CC#N)C(=O)Cc1cc[c]cc1 + [H]", "bond_dissociation_enthalpy_kj_per_mol": 473.1}

**NCc1ccc2cccc(C(=O)O)c2c1**

{"bond": "C-N", "radicals_formed": "[NH2] + [CH2]c1ccc2cccc(C(=O)O)c2c1", "bond_dissociation_enthalpy_kj_per_mol": 303.2}
{"bond": "C-H", "radicals_formed": "N[CH]c1ccc2cccc(C(=O)O)c2c1 + [H]", "bond_dissociation_enthalpy_kj_per_mol": 331.3}
{"bond": "C-C", "radicals_formed": "[CH2]N + O=C(O)c1cccc2cc[c]cc12", "bond_dissociation_enthalpy_kj_per_mol": 401.0}
{"bond": "N-H", "radicals_formed": "[NH]Cc1ccc2cccc(C(=O)O)c2c1 + [H]", "bond_dissociation_enthalpy_kj_per_mol": 419.6}
{"bond": "C-C", "radicals_formed": "NCc1ccc2ccc[c]c2c1 + O=[C]O", "bond_dissociation_enthalpy_kj_per_mol": 438.7}
{"bond": "C-O", "radicals_formed": "NCc1ccc2cccc([C]=O)c2c1 + [OH]", "bond_dissociation_enthalpy_kj_per_mol": 448.4}
{"bond": "O-H", "radicals_formed": "NCc1ccc2cccc(C([O])=O)c2c1 + [H]", "bond_dissociation_enthalpy_kj_per_mol": 452.2}
{"bond": "C-H", "radicals_formed": "NCc1[c]c2c(C(=O)O)cccc2cc1 + [H]", "bond_dissociation_enthalpy_kj_per_mol": 469.4}
{"bond": "C-H", "radicals_formed": "NCc1[c]cc2cccc(C(=O)O)c2c1 + [H]", "bond_dissociation_enthalpy_kj_per_mol": 472.1}
{"bond": "C-H", "radicals_formed": "NCc1c[c]c2cccc(C(=O)O)c2c1 + [H]", "bond_dissociation_enthalpy_kj_per_mol": 472.3}
{"bond": "C-H", "radicals_formed": "NCc1ccc2[c]ccc(C(=O)O)c2c1 + [H]", "bond_dissociation_enthalpy_kj_per_mol": 472.5}
{"bond": "C-H", "radicals_formed": "NCc1ccc2cc[c]c(C(=O)O)c2c1 + [H]", "bond_dissociation_enthalpy_kj_per_mol": 472.7}
{"bond": "C-H", "radicals_formed": "NCc1ccc2c[c]cc(C(=O)O)c2c1 + [H]", "bond_dissociation_enthalpy_kj_per_mol": 473.8}

**CS(=O)(=O)CC#N**

{"bond": "C-S", "radicals_formed": "C[S](=O)=O + [CH2]C#N", "bond_dissociation_enthalpy_kj_per_mol": 249.2}
{"bond": "C-S", "radicals_formed": "[CH3] + N#CC[S](=O)=O", "bond_dissociation_enthalpy_kj_per_mol": 311.6}
{"bond": "C-H", "radicals_formed": "CS(=O)(=O)[CH]C#N + [H]", "bond_dissociation_enthalpy_kj_per_mol": 401.5}
{"bond": "C-H", "radicals_formed": "[CH2]S(=O)(=O)CC#N + [H]", "bond_dissociation_enthalpy_kj_per_mol": 439.2}
{"bond": "C-C", "radicals_formed": "[CH2]S(C)(=O)=O + [C]#N", "bond_dissociation_enthalpy_kj_per_mol": 493.2}